Calculated enthalpies of homolysis (gas phase, 298.15 K, ±0.4 kcal/mol):

CC(S)N=[N+]=[N-]:

| bond | radicals formed | enthalpy of homolysis (kcal/mol) |
| --- | --- | --- |
| C-S | C[CH]N=[N+]=[N-] + [SH] | 65.7 |
| C-N | C[CH]S + [N]=[N+]=[N-] | 67.2 |
| C-C | [CH3] + [N-]=[N+]=N[CH]S | 80.1 |
| S-H | CC([S])N=[N+]=[N-] + [H] | 88.3 |
| C-H | C[C](S)N=[N+]=[N-] + [H] | 88.4 |
| C-H | [CH2]C(S)N=[N+]=[N-] + [H] | 102.6 |

CCCCN=[N+]=[N-]:

| bond | radicals formed | enthalpy of homolysis (kcal/mol) |
| --- | --- | --- |
| C-N | [CH2]CCC + [N]=[N+]=[N-] | 72.5 |
| C-C | [CH2]CC + [CH2]N=[N+]=[N-] | 81.4 |
| C-C | [CH2]C + [CH2]CN=[N+]=[N-] | 89.8 |
| C-C | [CH3] + [CH2]CCN=[N+]=[N-] | 89.9 |
| C-H | CCC[CH]N=[N+]=[N-] + [H] | 90.9 |
| C-H | C[CH]CCN=[N+]=[N-] + [H] | 98.8 |
| C-H | CC[CH]CN=[N+]=[N-] + [H] | 99.4 |
| C-H | [CH2]CCCN=[N+]=[N-] + [H] | 101.5 |

CN(C)CCN=[N+]=[N-]:

| bond | radicals formed | enthalpy of homolysis (kcal/mol) |
| --- | --- | --- |
| C-N | [CH2]CN(C)C + [N]=[N+]=[N-] | 72.5 |
| C-C | [CH2]N(C)C + [CH2]N=[N+]=[N-] | 73.5 |
| C-N | [CH3] + C[N]CCN=[N+]=[N-] | 78.8 |
| C-N | C[N]C + [CH2]CN=[N+]=[N-] | 80.6 |
| C-H | CN(C)C[CH]N=[N+]=[N-] + [H] | 89.9 |
| C-H | CN(C)[CH]CN=[N+]=[N-] + [H] | 90.5 |
| C-H | [CH2]N(C)CCN=[N+]=[N-] + [H] | 93.5 |

COCC(C)N=[N+]=[N-]:

| bond | radicals formed | enthalpy of homolysis (kcal/mol) |
| --- | --- | --- |
| C-N | C[CH]COC + [N]=[N+]=[N-] | 74.0 |
| C-C | [CH2]OC + C[CH]N=[N+]=[N-] | 78.3 |
| C-C | COC[CH]N=[N+]=[N-] + [CH3] | 83.5 |
| C-O | [CH3] + CC(C[O])N=[N+]=[N-] | 84.7 |
| C-O | C[O] + [CH2]C(C)N=[N+]=[N-] | 87.1 |
| C-H | COC[C](C)N=[N+]=[N-] + [H] | 91.2 |
| C-H | CO[CH]C(C)N=[N+]=[N-] + [H] | 94.8 |
| C-H | [CH2]OCC(C)N=[N+]=[N-] + [H] | 96.8 |
| C-H | [CH2]C(COC)N=[N+]=[N-] + [H] | 102.8 |

COc1ccc(CCN=[N+]=[N-])cc1:

| bond | radicals formed | enthalpy of homolysis (kcal/mol) |
| --- | --- | --- |
| C-O | [CH3] + [N-]=[N+]=NCCc1ccc([O])cc1 | 64.8 |
| C-C | [CH2]c1ccc(OC)cc1 + [CH2]N=[N+]=[N-] | 69.9 |
| C-N | [CH2]Cc1ccc(OC)cc1 + [N]=[N+]=[N-] | 73.8 |
| C-H | COc1ccc([CH]CN=[N+]=[N-])cc1 + [H] | 88.8 |
| C-H | COc1ccc(C[CH]N=[N+]=[N-])cc1 + [H] | 92.0 |
| C-H | [CH2]Oc1ccc(CCN=[N+]=[N-])cc1 + [H] | 97.8 |
| C-O | C[O] + [N-]=[N+]=NCCc1cc[c]cc1 | 102.1 |
| C-C | COc1cc[c]cc1 + [CH2]CN=[N+]=[N-] | 105.4 |
| C-H | COc1c[c]c(CCN=[N+]=[N-])cc1 + [H] | 112.3 |
| C-H | COc1[c]cc(CCN=[N+]=[N-])cc1 + [H] | 112.6 |

CSC(C)N=[N+]=[N-]:

| bond | radicals formed | enthalpy of homolysis (kcal/mol) |
| --- | --- | --- |
| C-S | C[S] + C[CH]N=[N+]=[N-] | 64.7 |
| C-N | C[CH]SC + [N]=[N+]=[N-] | 67.1 |
| C-S | [CH3] + CC([S])N=[N+]=[N-] | 75.5 |
| C-C | CS[CH]N=[N+]=[N-] + [CH3] | 80.9 |
| C-H | CS[C](C)N=[N+]=[N-] + [H] | 89.1 |
| C-H | [CH2]SC(C)N=[N+]=[N-] + [H] | 95.0 |
| C-H | [CH2]C(N=[N+]=[N-])SC + [H] | 102.0 |

CSCCN=[N+]=[N-]:

| bond | radicals formed | enthalpy of homolysis (kcal/mol) |
| --- | --- | --- |
| C-N | [CH2]CSC + [N]=[N+]=[N-] | 71.1 |
| C-C | [CH2]SC + [CH2]N=[N+]=[N-] | 73.5 |
| C-S | C[S] + [CH2]CN=[N+]=[N-] | 73.5 |
| C-S | [CH3] + [N-]=[N+]=NCC[S] | 73.8 |
| C-H | CSC[CH]N=[N+]=[N-] + [H] | 89.4 |
| C-H | CS[CH]CN=[N+]=[N-] + [H] | 92.4 |
| C-H | [CH2]SCCN=[N+]=[N-] + [H] | 93.6 |

Cc1ccc(C(C)N=[N+]=[N-])cc1:

| bond | radicals formed | enthalpy of homolysis (kcal/mol) |
| --- | --- | --- |
| C-N | C[CH]c1ccc(C)cc1 + [N]=[N+]=[N-] | 61.0 |
| C-C | Cc1ccc([CH]N=[N+]=[N-])cc1 + [CH3] | 72.2 |
| C-H | C[C](N=[N+]=[N-])c1ccc(C)cc1 + [H] | 84.0 |
| C-H | [CH2]c1ccc(C(C)N=[N+]=[N-])cc1 + [H] | 89.5 |
| C-C | Cc1cc[c]cc1 + C[CH]N=[N+]=[N-] | 93.9 |
| C-H | [CH2]C(N=[N+]=[N-])c1ccc(C)cc1 + [H] | 103.0 |
| C-C | [CH3] + CC(N=[N+]=[N-])c1cc[c]cc1 | 103.6 |
| C-H | Cc1[c]cc(C(C)N=[N+]=[N-])cc1 + [H] | 112.6 |
| C-H | Cc1c[c]c(C(C)N=[N+]=[N-])cc1 + [H] | 112.6 |